## Enthalpies of isomers, calculated (isolated molecules, 298.15 K)

### C8H9NO3 (±0.5 kcal/mol)

| isomer | ΔH relative to the lowest isomer listed (kcal/mol) |
| --- | --- |
| COC(=O)c1ncccc1OC | 0.0 |
| CC(=O)Oc1coc(C2CC2)n1 | 6.4 |
| COC(=O)c1nc(C2CC2)co1 | 13.2 |

### C5H11F2NS (±0.4 kcal/mol)

| isomer | ΔH relative to the lowest isomer listed (kcal/mol) |
| --- | --- |
| CS[C@@H](CN)CC(F)F | 0.0 |
| CSC[C@@H](CN)C(F)F | 0.3 |
| CN(C)CSCC(F)F | 10.9 |

### C6H12N2O4S (±0.6 kcal/mol)

| isomer | ΔH relative to the lowest isomer listed (kcal/mol) |
| --- | --- |
| CC(=O)CNS(=O)(=O)CNC(C)=O | 0.0 |
| CS(=O)(=O)N1CCO[C@@H](C(N)=O)C1 | 9.6 |
| CN(C)CC(=O)O/N=C/S(C)(=O)=O | 72.7 |

### C9H14N2 (±0.2 kcal/mol)

| isomer | ΔH relative to the lowest isomer listed (kcal/mol) |
| --- | --- |
| C#C[C@@H](C=C)N/C=C/N(C)C | 0.0 |
| C#C[C@@H](C=C)N/C=C\N(C)C | 0.1 |

### C11H12FNO (±0.2 kcal/mol)

| isomer | ΔH relative to the lowest isomer listed (kcal/mol) |
| --- | --- |
| Nc1ccc(CC(=O)/C=C/CF)cc1 | 0.0 |
| Nc1ccc(CC(=O)/C=C\CF)cc1 | 0.4 |

### C12H18N2O (±0.7 kcal/mol)

| isomer | ΔH relative to the lowest isomer listed (kcal/mol) |
| --- | --- |
| CC(=O)NCCc1cccc(N(C)C)c1 | 0.0 |
| CC(=O)Nc1cccc(CCN(C)C)c1 | 3.0 |

### C12H19N3O2S (±0.3 kcal/mol)

| isomer | ΔH relative to the lowest isomer listed (kcal/mol) |
| --- | --- |
| CCC#C[C@@H](N)[C@@]1([N+](=O)[O-])CNC[C@H]2CCS[C@@H]21 | 0.0 |
| CCC#C[C@@H](N)[C@@]1([N+](=O)[O-])CNC[C@@H]2CCS[C@@H]21 | 2.4 |
| CCC#C[C@@H](N)[C@@]1([N+](=O)[O-])CNC[C@@H]2CCS[C@H]21 | 3.7 |
| CCC#C[C@@H](N)[C@@]1([N+](=O)[O-])CNC[C@H]2CCS[C@H]21 | 4.0 |

### C8H9BN2O5 (±0.3 kcal/mol)

| isomer | ΔH relative to the lowest isomer listed (kcal/mol) |
| --- | --- |
| O=[N+]([O-])c1ccc(/C(CB(O)O)=N/O)cc1 | 0.0 |
| O=[N+]([O-])c1ccc(/C(CB(O)O)=N\O)cc1 | 4.8 |